**Enthalpies of isomers (computed, gas phase, 298.15 K)**

C14H22N4 (±0.3 kcal/mol):

isomer	ΔH relative to the lowest isomer listed (kcal/mol)
CC(C)[C@@H]1CC[C@H](N[C@H]2CCN2)c2nccnc21	1.3
CC(C)[C@@H]1CC[C@@H](N[C@@H]2CCN2)c2nccnc21	0.0
CC(C)[C@@H]1CC[C@H](N[C@@H]2CCN2)c2nccnc21	2.0
CC(C)[C@@H]1CC[C@@H](N[C@H]2CCN2)c2nccnc21	0.5

C7H15NS (±0.4 kcal/mol):

isomer	ΔH relative to the lowest isomer listed (kcal/mol)
CCN1CCC(S)CC1	8.6
CC[C@@H]1CCN(SC)C1	19.0
CC(C)[C@@H]1CCNCS1	8.8
CC(C)(C)[C@@H]1CNCS1	5.6
CS[C@@H](C)[C@H]1CCNC1	12.8
CS[C@@H]1CCCC[C@H]1N	0.1
NC[C@@H]1CCC[C@H](S)C1	0.0
CS[C@@H]1CCC[C@@H](C)N1	3.1

C8H14O2S (±0.2 kcal/mol):

isomer	ΔH relative to the lowest isomer listed (kcal/mol)
CS[C@@H]1CC[C@@H](CCO)C1=O	1.3
CS[C@@H]1CC[C@H](CCO)C1=O	0.0

C10H16N2O (±0.2 kcal/mol):

isomer	ΔH relative to the lowest isomer listed (kcal/mol)
C=C[C@@H]1NC[C@]2(NC(C)=O)CC[C@@H]12	25.3
C=C[C@@H]1NC[C@]2(NC(C)=O)CC[C@H]12	0.1
C=C[C@@H]1NC[C@@]2(NC(C)=O)CC[C@@H]12	0.0
C=C[C@@H]1NC[C@@]2(NC(C)=O)CC[C@H]12	24.9

C14H26N2O6S (±0.3 kcal/mol):

isomer	ΔH relative to the lowest isomer listed (kcal/mol)
COC(=O)[C@@H](O)C[C@@H]1CC[C@H](NS(=O)(=O)[C@@H]2CCCCO2)NC1	0.0
COC(=O)[C@@H](O)C[C@@H]1CC[C@H](NS(=O)(=O)[C@H]2CCCCO2)NC1	2.7
COC(=O)[C@@H](O)C[C@@H]1CC[C@@H](NS(=O)(=O)[C@@H]2CCCCO2)NC1	3.5

C7H13NO4Si (±0.2 kcal/mol):

isomer	ΔH relative to the lowest isomer listed (kcal/mol)
C[Si](C)(C)COC(=O)/C=C/[N+](=O)[O-]	0.0
C[Si](C)(C)COC(=O)/C=C\[N+](=O)[O-]	3.7

C5H6F3N (±0.19 kcal/mol):

isomer	ΔH relative to the lowest isomer listed (kcal/mol)
N/C=C/C=C/C(F)(F)F	0.0
N/C=C/C=C\C(F)(F)F	2.3
N/C=C\C=C/C(F)(F)F	3.2
N/C=C\C=C\C(F)(F)F	0.9

C8H10O2 (±0.2 kcal/mol):

isomer	ΔH relative to the lowest isomer listed (kcal/mol)
C=C[C@@H]1CC[C@H](C=O)C1=O	0.0
C=C[C@@H]1CC[C@@H](C=O)C1=O	0.2